## Tautomers (calculated, gas phase, 298.15 K, ±0.4 kcal/mol)

tautomer A: tautomer B, ΔH (A to B) (kcal/mol), ΔG (A to B) (kcal/mol)
CC(C)CC(=NO)S(C)(=O)=O: CC(C)CC(N=O)S(C)(=O)=O, 16.7, 16.0
NN=c1cn[nH][nH]c1=S: NNc1cnnnc1S, -3.3, -3.6
NNc1c[nH]nnc1=S: NNc1cnnnc1S, -1.2, -1.6
NNC1C=NN=NC1=S: NNc1cnnnc1S, -35.3, -35.1
N=NC1=CNNN=C1S: NNc1cnnnc1S, -26.2, -26.2